Calculated isomers (gas phase, 298.15 K):

C14H18OS (±0.011 eV):

isomer: relative enthalpy (eV)
C=C[C@H](CCO)S/C=C\Cc1ccccc1: 0.000
C=C[C@H](CCO)S/C=C/Cc1ccccc1: 0.010

C4H8O4Si (±0.018 eV):

O=CCO[SiH2]CC(=O)O: 0.000
CC(=O)OC[SiH2]C(=O)O: 0.651
COC(=O)CO[SiH2]C=O: 0.984
O=CCOC(=O)OC[SiH3]: 1.879

C7H10F3NOS (±0.02 eV):

CS[C@H]1CCN(C(F)(F)F)C(=O)C1: 0.000
CSN1CC[C@H](C(F)(F)F)CC1=O: 0.047
O[C@H]1CS[C@H]2CCN[C@@]12C(F)(F)F: 0.197
FC(F)(F)[C@H]1C[C@@H]2CNCO[C@@H]2S1: 0.465
FC(F)(F)O[C@]12CC[C@H]1NCSC2: 1.100
C=C[C@H](CN)S/C=C\OC(F)(F)F: 1.743
C=C[C@H](N/C=C\OC(F)(F)F)SC: 1.765
C=C[C@H](N/C=C\[S@@](C)=O)C(F)(F)F: 2.099

C22H31N (±0.014 eV):

c1cc2c(c(C[C@]34CCC[C@H]3C[C@@H]3CCNCC[C@H]34)c1)CCC2: 0.000
c1cc2c(c(C[C@]34CCC[C@H]3C[C@H]3CCNCC[C@@H]34)c1)CCC2: 0.145
c1cc2c(c(C[C@]34CCC[C@H]3C[C@H]3CCNCC[C@H]34)c1)CCC2: 0.159
c1cc2c(c(C[C@]34CCC[C@@H]3C[C@H]3CCNCC[C@H]34)c1)CCC2: 0.618

C15H16N4O2 (±0.013 eV):

N#Cc1cc([N+](=O)[O-])cnc1/C=N/[C@H]1CC[C@@H]2CCC[C@@H]21: 0.000
N#Cc1cc([N+](=O)[O-])cnc1/C=N\[C@H]1CC[C@H]2CCC[C@H]21: 0.364
N#Cc1cc([N+](=O)[O-])cnc1/C=N/[C@H]1CC[C@H]2CCC[C@@H]21: 0.384
N#Cc1cc([N+](=O)[O-])cnc1/C=N\[C@H]1CC[C@H]2CCC[C@@H]21: 0.637

C8H13N (±0.008 eV):

C#C[C@H]1CC[C@@H]1N(C)C: 0.000
C#C[C@H]1CC[C@H]1N(C)C: 0.096

C13H13N3O3 (±0.013 eV):

COC(=O)c1cncc(/C(C#C/C=N\O)=C/CN)c1: 0.000
COC(=O)c1cncc(/C(C#C/C=N/O)=C/CN)c1: 0.086
COC(=O)c1cncc(/C(C#C/C=N\O)=C\CN)c1: 0.102
COC(=O)c1cncc(/C(C#C/C=N/O)=C\CN)c1: 0.170

C11H11N5O (±0.03 eV):

Cc1cnc(NC(=O)Nc2cccnc2)cn1: 0.000
CNc1cnccc1NC(=O)c1cnccn1: 0.751
O=C(NC1Cc2nccnc2C1)c1ccn[nH]1: 0.802
CNc1cnc(C(=O)c2ccncn2)cc1N: 1.011
Cn1c(COc2nnc[nH]2)nc2ccccc21: 1.187
CC(=O)n1cnnc1C/C=N/c1ccccn1: 1.433
O=C(CNCc1cccnc1)c1cncnn1: 2.577
CC(=O)c1nnncc1[C@H](C)c1ccnnc1: 3.773
CN(C#Cc1nnno1)CNc1ccccc1: 5.012
COc1cccc(NN)c1C#Cn1ccnn1: 5.102